## Binding of pairs of molecules (computed, isolated molecules, best geometry found, against the relaxed molecules far apart, ±0.004 eV)

| pair | interaction energy (eV) | closest contact |
| --- | --- | --- |
| C/N=C/[S@@](C)=O with formamide (NC=O) | -0.550 | O···H 1.83 Å |